Enthalpies of isomers, computed (isolated molecules, 298.15 K):

**C5H8S (±0.3 kcal/mol)**

isomer: relative enthalpy (kcal/mol)
- SC1=CCCC1: 0.0
- S[C@@H]1C=CCC1: 1.4
- CSC1=CCC1: 23.6
- CS[C@@H]1C=CC1: 27.9

**C4H4FN5O2 (±0.2 kcal/mol)**

- O=C(N/C=N\O)c1n[nH]c(F)n1: 0.0
- O=C(N/C=N/O)c1n[nH]c(F)n1: 3.1

**C12H12N4O2S2 (±0.3 kcal/mol)**

- CSc1ccc(/N=C/c2ccnnc2S(C)(=O)=O)nc1: 0.0
- CSc1ccc(/N=C\c2ccnnc2S(C)(=O)=O)nc1: 6.0

**C10H9NOS (±0.2 kcal/mol)**

- C=C[C@@H](S/C=C\C#N)c1ccco1: 0.0
- C=C[C@@H](S/C=C/C#N)c1ccco1: 0.2

**C16H26N2O2 (±0.3 kcal/mol)**

- CCO[C@@H]1CC[C@@]2(C#C[C@@H]3CCCNC3)CN[C@H]2OC1: 0.0
- CCO[C@@H]1CC[C@]2(C#C[C@@H]3CCCNC3)CN[C@@H]2OC1: 1.1
- CCO[C@@H]1CC[C@@]2(C#C[C@H]3CCCNC3)CN[C@@H]2OC1: 8.6

**C10H8F3N (±0.6 kcal/mol)**

- Cc1cccc2cc(C(F)(F)F)[nH]c12: 0.0
- C#Cc1cccc(NCC(F)(F)F)c1: 47.0

**C7H13N2P (±0.5 kcal/mol)**

- CP(C)c1ccc(CN)[nH]1: 0.0
- C=C[C@@](N)(C#N)CP(C)C: 16.3
- CN(/C=C/P(C)C)CC#N: 23.3

**C13H13F3N2O4 (±0.3 kcal/mol)**

- COc1c(C)cc(C[C@@H](O/C=N/O)C(F)(F)F)c2ocnc12: 0.0
- COc1c(C)cc(C[C@@H](O/C=N\O)C(F)(F)F)c2ocnc12: 2.0